Conformers of c1ccc(OCc2cocn2)nc1 (calculated, gas phase, atoms numbered as in the SMILES, hydrogens last, machine-learned potential, ±0.004 eV):

conformer	shape	energy above the lowest (eV)
1	C3-C4-O5-C6 -177°; C4-O5-C6-C7 80°; O5-C6-C7-C8 -89°	0.000
2	C3-C4-O5-C6 180°; C4-O5-C6-C7 -178°; O5-C6-C7-C8 1°	0.008
3	C3-C4-O5-C6 -180°; C4-O5-C6-C7 179°; O5-C6-C7-C8 103°	0.038